Torsional profiles (calculated, gas phase, the rest relaxed at each angle, atoms numbered as in the SMILES, hydrogens last, from a machine-learned potential, ±0.1 kcal/mol):

**C[Si](C)(C)CF**

{"c1_si2_c5_f6_angle_degrees": -120, "energy_kcal_per_mol": 1.9}
{"c1_si2_c5_f6_angle_degrees": -60, "energy_kcal_per_mol": 0.0}
{"c1_si2_c5_f6_angle_degrees": 0, "energy_kcal_per_mol": 1.9}
{"c1_si2_c5_f6_angle_degrees": 60, "energy_kcal_per_mol": 0.0}
{"c1_si2_c5_f6_angle_degrees": 120, "energy_kcal_per_mol": 1.9}
{"c1_si2_c5_f6_angle_degrees": 180, "energy_kcal_per_mol": 0.0}

**O=C(c1cccs1)C1CC1**

{"o1_c2_c3_c4_angle_degrees": -120, "energy_kcal_per_mol": 4.7}
{"o1_c2_c3_c4_angle_degrees": -60, "energy_kcal_per_mol": 5.1}
{"o1_c2_c3_c4_angle_degrees": 0, "energy_kcal_per_mol": 0.5}
{"o1_c2_c3_c4_angle_degrees": 60, "energy_kcal_per_mol": 5.1}
{"o1_c2_c3_c4_angle_degrees": 120, "energy_kcal_per_mol": 4.7}
{"o1_c2_c3_c4_angle_degrees": 180, "energy_kcal_per_mol": 0.0}

**NC(=S)NCl**

{"n1_c2_n4_cl5_angle_degrees": -120, "energy_kcal_per_mol": 10.6}
{"n1_c2_n4_cl5_angle_degrees": -60, "energy_kcal_per_mol": 2.4}
{"n1_c2_n4_cl5_angle_degrees": 0, "energy_kcal_per_mol": 0.8}
{"n1_c2_n4_cl5_angle_degrees": 60, "energy_kcal_per_mol": 2.4}
{"n1_c2_n4_cl5_angle_degrees": 120, "energy_kcal_per_mol": 10.6}
{"n1_c2_n4_cl5_angle_degrees": 180, "energy_kcal_per_mol": 7.0}